Calculated bond strengths (gas phase, 298.15 K, some bonds left out, ±0.02 eV)

C=CCC1C=CC1

bond,radicals formed,bond dissociation enthalpy (eV)
C-C,[CH2]C=C + [CH]1C=CC1,2.878
C-H,C=C[CH]C1C=CC1 + [H],3.704
C-H,C=CC[C]1C=CC1 + [H],3.877
C-H,C=CCC1[CH]C=C1 + [H],3.950
C-C,[CH]=C + [CH2]C1C=CC1,4.335
C-H,C=[C]CC1C=CC1 + [H],4.665
C-H,[CH]=CCC1C=CC1 + [H],4.819
C-H,C=CCC1C=[C]C1 + [H],4.825
C-H,C=CCC1[C]=CC1 + [H],4.830

C=CCC(=O)ON=C

bond,radicals formed,bond dissociation enthalpy (eV)
N-O,C=CCC([O])=O + C=[N],2.152
C-O,C=CC[C]=O + C=N[O],3.105
C-C,[CH2]C=C + C=NO[C]=O,3.299
C-H,C=C[CH]C(=O)ON=C + [H],3.534
C-C,[CH]=C + [CH2]C(=O)ON=C,4.175
C-H,[CH]=NOC(=O)CC=C + [H],4.536
C-H,C=[C]CC(=O)ON=C + [H],4.741
C-H,[CH]=CCC(=O)ON=C + [H],4.826

CC(CO)OP(=O)(O)O

bond,radicals formed,bond dissociation enthalpy (eV)
C-C,C[CH]OP(=O)(O)O + [CH2]O,3.938
C-C,[CH3] + O=P(O)(O)O[CH]CO,3.973
C-H,CC([CH]O)OP(=O)(O)O + [H],4.046
C-H,C[C](CO)OP(=O)(O)O + [H],4.271
C-O,C[CH]CO + [O]P(=O)(O)O,4.302
C-O,[CH2]C(C)OP(=O)(O)O + [OH],4.312
C-H,[CH2]C(CO)OP(=O)(O)O + [H],4.450
O-H,CC(C[O])OP(=O)(O)O + [H],4.689
O-P,CC([O])CO + O=[P](O)O,5.057
O-H,CC(CO)OP([O])(=O)O + [H],5.095
O-P,CC(CO)O[P](=O)O + [OH],5.437

CCOC1CCN1

bond,radicals formed,bond dissociation enthalpy (eV)
C-O,[CH2]C + [O]C1CCN1,3.651
C-C,[CH3] + [CH2]OC1CCN1,3.780
C-O,CC[O] + [CH]1CCN1,3.855
C-H,CCO[C]1CCN1 + [H],4.069
C-H,CCOC1C[CH]N1 + [H],4.122
C-H,C[CH]OC1CCN1 + [H],4.143
N-H,CCOC1CC[N]1 + [H],4.164
C-H,CCOC1[CH]CN1 + [H],4.424
C-H,[CH2]COC1CCN1 + [H],4.451

CC1CCCC1C=[N+]=[N-]

bond,radicals formed,bond dissociation enthalpy (eV)
C-H,CC1CCC[C]1C=[N+]=[N-] + [H],3.078
C-C,CC1[CH]CCC1 + [CH]=[N+]=[N-],3.637
C-C,[CH3] + [N-]=[N+]=CC1[CH]CCC1,3.785
C-H,CC1CCCC1[C]=[N+]=[N-] + [H],4.135
C-H,C[C]1CCCC1C=[N+]=[N-] + [H],4.163
C-H,CC1C[CH]CC1C=[N+]=[N-] + [H],4.176
C-H,CC1[CH]CCC1C=[N+]=[N-] + [H],4.195
C-H,CC1CC[CH]C1C=[N+]=[N-] + [H],4.197
C-H,[CH2]C1CCCC1C=[N+]=[N-] + [H],4.401

CC(=O)NCC(=O)Cl

bond,radicals formed,bond dissociation enthalpy (eV)
C-C,[CH2]NC(C)=O + O=[C]Cl,3.443
C-Cl,CC(=O)NC[C]=O + [Cl],3.669
C-C,[CH3] + O=[C]NCC(=O)Cl,3.894
C-N,CC([NH])=O + [CH2]C(=O)Cl,3.913
C-N,C[C]=O + [NH]CC(=O)Cl,4.172
C-H,[CH2]C(=O)NCC(=O)Cl + [H],4.278
N-H,CC(=O)[N]CC(=O)Cl + [H],4.710

OCCc1ccco1

bond,radicals formed,bond dissociation enthalpy (eV)
C-C,[CH2]O + [CH2]c1ccco1,3.148
C-H,OC[CH]c1ccco1 + [H],3.755
C-H,O[CH]Cc1ccco1 + [H],4.143
C-O,[OH] + [CH2]Cc1ccco1,4.163
O-H,[O]CCc1ccco1 + [H],4.601
C-C,[CH2]CO + [c]1ccco1,4.919
C-H,OCCc1cc[c]o1 + [H],5.196
C-H,OCCc1c[c]co1 + [H],5.200
C-H,OCCc1[c]cco1 + [H],5.207

CC1(S)OCCO1

bond,radicals formed,bond dissociation enthalpy (eV)
C-S,C[C]1OCCO1 + [SH],3.088
C-C,[CH3] + S[C]1OCCO1,3.814
S-H,CC1([S])OCCO1 + [H],3.843
C-H,CC1(S)O[CH]CO1 + [H],4.177
C-H,[CH2]C1(S)OCCO1 + [H],4.475